# Enthalpies of isomers, calculated (gas phase, 298.15 K)

## C11H16O2 (±1 kJ/mol)

isomer: enthalpy above the lowest of these (kJ/mol)
CC(=O)[C@@H]1CC[C@H](C2CCC2)C1=O: 0.0
CC(=O)[C@@H]1CC[C@@H](C2CCC2)C1=O: 0.5

## C9H12O4S (±1 kJ/mol)

CC(=O)O/C=C/C=C/C=C/S(C)(=O)=O: 0.0
CC(=O)O/C=C/C=C\C=C\S(C)(=O)=O: 5.1
CC(=O)O/C=C/C=C/C=C\S(C)(=O)=O: 8.5
CC(=O)O/C=C/C=C\C=C/S(C)(=O)=O: 17.0

## C20H34N2OS (±4 kJ/mol)

O=C(N[C@@H]1CCCCCCS1)[C@@]12CCN[C@@H]1C[C@H]1CCCCC[C@@H]12: 0.0
CN(C)[C@@H]1CCSC[C@@H]1C#C[C@H]1CC[C@@]2(CO)CCC[C@H](N)C[C@@H]12: 237.7

## C14H18O2S (±1.1 kJ/mol)

Cc1ccc([C@@H]2C=CCC[C@H]2S(C)(=O)=O)cc1: 0.0
Cc1ccc([C@@H]2C=CCC[C@@H]2S(C)(=O)=O)cc1: 3.4

## C3H5ClFNO (±1.4 kJ/mol)

NC(=O)C[C@@H](F)Cl: 0.0
CC(=O)N[C@@H](F)Cl: 10.5
NC(=O)[C@@H](Cl)CF: 14.0
O=C(CCl)NCF: 22.9
O=C(CF)NCCl: 33.5
O/N=C(\F)CCCl: 208.4

## C13H14O2 (±1 kJ/mol)

C=CCC(=O)/C=C/c1ccc(OC)cc1: 0.0
C=CCC(=O)/C=C\c1ccc(OC)cc1: 15.5

## C11H8F3NO (±1.1 kJ/mol)

N#CC[C@@H]1O[C@H]1c1ccc(C(F)(F)F)cc1: 0.0
N#CC[C@@H]1O[C@@H]1c1ccc(C(F)(F)F)cc1: 1.1

## C5H3ClN2O2 (±1.9 kJ/mol)

N#C[C@@H]1C(=O)NC(=O)[C@H]1Cl: 0.0
O=C(O)c1nccc(Cl)n1: 3.2
O=[N+]([O-])c1cncc(Cl)c1: 314.6
O=[N+]([O-])c1cnccc1Cl: 333.4
O=[N+]([O-])c1ccncc1Cl: 336.3